Computed bond dissociation enthalpy by substituent (isolated molecules, 298.15 K, ±0.02 eV):

substituent  molecule                   product                            bond dissociation enthalpy (eV)
acetamido    CC(=O)NCC(C)C[N+](=O)[O-]  C[C](CNC(C)=O)C[N+](=O)[O-] + [H]  4.228
carbamoyl    CC(CC(N)=O)C[N+](=O)[O-]   C[C](CC(N)=O)C[N+](=O)[O-] + [H]   4.219
methoxy      COCC(C)C[N+](=O)[O-]       COC[C](C)C[N+](=O)[O-] + [H]       4.231
hydroxy      CC(CO)C[N+](=O)[O-]        C[C](CO)C[N+](=O)[O-] + [H]        4.187
mercapto     CC(CS)C[N+](=O)[O-]        C[C](CS)C[N+](=O)[O-] + [H]        4.201